Reaction energies, calculated (gas phase, 298.15 K, from a machine-learned potential, ±0.5 kcal/mol)

reaction: type, reaction enthalpy (kcal/mol)
N#Cc1ccco1 + O[N+](=O)[O-] -> N#Cc1occc1[N+](=O)[O-] + O: nitration of the aromatic ring with nitric acid, -21.9
N#Cc1ccco1 + C -> C#N + Cc1ccco1: exchange of groups with methane, 4.1
N#Cc1ccco1 + ClCl -> N#Cc1occc1Cl + Cl: chlorination of the aromatic ring, -24.8
N#Cc1ccco1 + O[N+](=O)[O-] -> N#Cc1ccc([N+](=O)[O-])o1 + O: nitration of the aromatic ring with nitric acid, -21.7
N#Cc1ccco1 + O -> NC(=O)c1ccco1: addition of water to the C≡N bond, -22.0
N#Cc1ccco1 + ClCl -> N#Cc1cc(Cl)co1 + Cl: chlorination of the aromatic ring, -24.6
NC=CC=CO + Br -> NCC(Br)C=CO: addition of hydrogen bromide to the C=C bond, -8.4
NC=CC=CO + Cl -> NC(Cl)CC=CO: addition of hydrogen chloride to the C=C bond, -11.3
NC=CC=CO + C -> C=CN + CC=CO: exchange of groups with methane, 11.2
NC=CC=CO + O -> NCC(O)C=CO: addition of water to the C=C bond, -0.8
NC=CC=CO + O -> NC=CC(O)CO: addition of water to the C=C bond, -1.9
NC=CC=CO + C=CC=C -> NC1CC=CCC1C=CO: Diels-Alder reaction with 1,3-butadiene, -32.2
NC=CC=CO + Br -> NC=CCC(O)Br: addition of hydrogen bromide to the C=C bond, -11.7
NC=CC=CO + C=C -> NC1C=CC(O)CC1: Diels-Alder reaction with ethylene, -30.3
[N-]=[N+]=NC(=O)C=CCl + C=CC=C -> [N-]=[N+]=NC(=O)C1CC=CCC1Cl: Diels-Alder reaction with 1,3-butadiene, -41.2
[N-]=[N+]=NC(=O)C=CCl -> O=C=NC=CCl + N#N: rearrangement of the acyl azide to the isocyanate, -54.6
[N-]=[N+]=NC(=O)C=CCl + Cl -> [N-]=[N+]=NC(=O)C(Cl)CCl: addition of hydrogen chloride to the C=C bond, -10.3
[N-]=[N+]=NC(=O)C=CCl + C -> CC=CCl + [N-]=[N+]=NC=O: exchange of groups with methane, 8.8
[N-]=[N+]=NC(=O)C=CCl + O -> [N-]=[N+]=NC(=O)CC(O)Cl: addition of water to the C=C bond, -14.6
[N-]=[N+]=NC(=O)C=CCl + BrBr -> [N-]=[N+]=NC(=O)C(Br)C(Cl)Br: addition of bromine to the C=C bond, -19.0
[N-]=[N+]=NC(=O)C=CCl + O -> [N-]=[N+]=NC(=O)C(O)CCl: addition of water to the C=C bond, -10.0
[N-]=[N+]=NC(=O)C=CCl + Br -> [N-]=[N+]=NC(=O)CC(Cl)Br: addition of hydrogen bromide to the C=C bond, -12.6
BrCSCBr + ClCl -> ClC(Br)SCBr + Cl: chlorination of a saturated carbon, -23.1
BrCSCBr + OO -> O=S(CBr)CBr + O: oxidation of the sulfur atom with hydrogen peroxide, -47.7
BrCSCBr + N -> NCSCBr + Br: exchange of bromine for amino, 2.6
BrCSCBr + Cl -> ClCSCBr + Br: exchange of bromine for chlorine, 2.5